Computed forces (eV/Å, ±0.009) and positions (Å), distorted molecules. Atoms in the order of the SMILES, hydrogens last

# CC(C)/C(Cc1ccc(N)cc1)=N/O

Energy above the relaxed shape: 0.490 eV

Forces:
C1 0.056 -0.796 0.671
C2 -1.290 0.670 0.321
C3 3.300 1.201 -0.203
C4 -0.095 -0.508 -2.329
C5 -1.258 -1.028 0.935
C6 0.450 2.091 -1.121
C7 1.617 1.494 -0.925
C8 1.359 -0.740 0.048
C9 -1.454 -0.013 0.454
N10 0.575 -1.178 -0.063
C11 1.436 0.550 -0.678
C12 -1.567 -1.110 1.119
N13 0.077 -0.632 0.604
O14 -0.105 1.292 -0.736
H15 -0.235 0.120 -0.662
H16 0.153 0.101 0.088
H17 0.251 0.273 -0.181
H18 0.461 0.044 0.035
H19 -0.113 -0.015 -0.091
H20 -1.534 0.353 0.199
H21 -1.034 -1.429 0.731
H22 0.169 0.256 0.292
H23 -0.275 0.270 0.077
H24 -0.223 -2.274 0.920
H25 -0.897 0.337 0.019
H26 0.234 1.146 -0.028
H27 -0.338 0.227 -0.144
H28 0.009 -0.005 0.006
H29 0.240 -0.179 -0.091
H30 0.027 -0.515 0.729

Positions:
C1 -2.754 0.746 1.813
C2 -1.283 0.264 1.713
C3 -0.757 -0.037 3.078
C4 -1.192 -0.891 0.806
C5 -1.234 -0.584 -0.712
C6 0.067 -0.126 -1.189
C7 1.159 -0.929 -1.147
C8 2.404 -0.484 -1.605
C9 2.609 0.787 -2.118
N10 3.826 1.223 -2.587
C11 1.464 1.617 -2.160
C12 0.253 1.183 -1.742
N13 -1.062 -2.065 1.275
O14 -0.979 -3.084 0.289
H15 -3.179 0.962 0.857
H16 -2.837 1.641 2.421
H17 -3.372 -0.036 2.288
H18 -0.759 1.089 1.239
H19 -0.759 0.855 3.710
H20 0.341 -0.362 2.996
H21 -1.272 -0.792 3.569
H22 -1.569 -1.480 -1.258
H23 -1.975 0.181 -0.895
H24 1.093 -1.880 -0.774
H25 3.301 -1.143 -1.551
H26 3.923 2.199 -2.622
H27 4.639 0.752 -2.203
H28 1.562 2.623 -2.554
H29 -0.604 1.859 -1.764
H30 -0.954 -3.886 0.786

# C=C[C@@H](O/C=C\c1ccc(Cl)cc1)[C@H]1CO1

Energy above the relaxed shape: 7.069 eV

Forces:
C1 4.523 -7.828 1.902
C2 0.125 6.970 -4.457
C3 -0.354 1.141 -1.119
O4 -0.205 0.721 -4.694
C5 1.735 -2.179 2.878
C6 -2.920 1.422 -1.241
C7 7.894 -4.057 -5.150
C8 0.787 -2.110 7.213
C9 -11.305 10.071 -7.321
C10 2.285 -1.679 4.887
Cl11 -1.531 1.079 -0.433
C12 0.691 -1.690 -5.171
C13 1.875 -1.538 6.571
C14 -4.645 0.197 2.754
C15 -2.042 0.663 0.063
O16 2.107 -0.385 -2.011
H17 -4.180 2.247 0.851
H18 1.156 0.594 -0.749
H19 -1.837 -0.105 0.473
H20 3.285 -0.454 4.460
H21 -0.485 0.123 0.308
H22 0.815 0.073 -0.836
H23 0.071 -0.221 0.206
H24 2.587 -2.240 -0.791
H25 -1.070 1.288 1.452
H26 -1.390 0.394 0.204
H27 1.230 -1.841 -0.646
H28 -0.751 -1.722 -0.704
H29 1.551 1.066 1.099

Positions:
C1 2.430 0.452 -1.867
C2 2.753 -0.816 -1.129
C3 1.950 -1.263 -0.006
O4 0.886 -0.375 0.333
C5 0.246 -0.387 1.464
C6 -0.786 0.334 1.841
C7 -1.687 1.188 0.930
C8 -2.691 1.725 1.505
C9 -3.515 2.405 0.890
C10 -3.453 2.807 -0.583
Cl11 -4.358 3.944 -1.361
C12 -2.237 2.451 -1.103
C13 -1.459 1.465 -0.611
C14 1.642 -2.631 -0.341
C15 2.378 -3.770 0.205
O16 1.190 -3.314 1.014
H17 1.589 0.954 -1.854
H18 2.953 0.517 -2.776
H19 3.814 -1.171 -1.336
H20 2.572 -1.075 0.729
H21 0.759 -1.048 2.168
H22 -1.235 0.179 2.847
H23 -2.827 1.633 2.572
H24 -4.464 3.059 1.370
H25 -1.934 2.480 -2.216
H26 -0.485 1.103 -1.027
H27 0.668 -2.443 -0.876
H28 3.322 -3.357 0.672
H29 2.083 -4.733 -0.326

# C#CC/C=N\OC(=O)CC1CCC1

Energy above the relaxed shape: 0.417 eV

Forces:
C1 0.131 -0.323 0.726
C2 -0.501 0.959 -1.886
C3 1.560 0.908 1.377
C4 -2.050 -0.118 -2.239
N5 -0.494 -0.845 0.797
O6 1.427 -0.292 1.547
C7 0.403 0.427 0.108
O8 -0.719 0.312 -1.200
C9 -1.445 0.276 0.494
C10 -0.883 0.913 0.500
C11 -1.183 -2.033 -0.527
C12 -0.488 1.951 -1.466
C13 1.268 0.250 0.450
H14 0.043 -0.300 0.399
H15 -0.271 -0.174 -0.295
H16 0.022 -0.359 -0.105
H17 0.758 0.245 0.508
H18 1.005 -0.554 0.120
H19 0.200 -0.167 -0.159
H20 0.714 -0.395 0.052
H21 -0.108 1.171 0.037
H22 0.653 -0.265 0.114
H23 1.142 -1.193 0.755
H24 -0.439 0.066 0.308
H25 0.162 -0.380 0.073
H26 -0.910 -0.082 -0.489

Positions:
C1 1.138 4.126 -4.888
C2 1.244 3.475 -3.864
C3 1.283 2.635 -2.702
C4 0.143 1.747 -2.521
N5 -0.060 0.902 -1.615
O6 0.979 0.965 -0.712
C7 0.938 0.037 0.337
O8 1.809 0.054 1.173
C9 -0.228 -0.883 0.333
C10 -0.200 -1.777 1.556
C11 -1.373 -2.700 1.816
C12 -1.263 -2.479 3.334
C13 -0.528 -1.152 2.961
H14 1.072 4.742 -5.766
H15 1.414 3.261 -1.797
H16 2.219 2.079 -2.690
H17 -0.674 1.722 -3.275
H18 -1.176 -0.263 0.313
H19 -0.285 -1.435 -0.599
H20 0.724 -2.306 1.614
H21 -1.304 -3.780 1.489
H22 -2.332 -2.271 1.446
H23 -0.613 -3.149 3.792
H24 -2.178 -2.411 3.886
H25 -1.197 -0.283 2.865
H26 0.370 -0.878 3.574

# O=S(=O)(O)CO

Energy above the relaxed shape: 1.522 eV

Forces:
O1 0.195 0.094 0.012
S2 20.673 2.100 -0.463
O3 -21.491 -2.389 0.651
O4 0.406 0.071 -0.101
C5 0.176 0.035 -0.314
O6 0.114 0.001 0.153
H7 -0.064 0.078 0.008
H8 0.014 0.000 0.028
H9 0.003 -0.021 0.047
H10 -0.028 0.030 -0.021

Positions:
O1 0.217 -1.238 -1.261
S2 -0.636 -0.263 -0.661
O3 -1.874 -0.395 -0.620
O4 -0.358 1.130 -1.355
C5 -0.023 0.007 0.993
O6 1.360 0.201 0.972
H7 0.557 1.144 -1.664
H8 -0.498 0.903 1.382
H9 -0.340 -0.866 1.566
H10 1.765 -0.607 0.642

# CS(=O)(=O)/C=C(\O)Cc1ccc(C#N)cc1

Energy above the relaxed shape: 10.041 eV

Forces:
C1 -4.482 0.909 1.048
S2 31.457 -0.509 2.961
O3 -5.605 0.910 3.627
O4 -22.414 0.474 -6.629
C5 -6.410 -2.540 2.582
C6 7.629 0.414 0.023
O7 -0.637 -0.197 -0.018
C8 -0.891 5.582 -0.555
C9 4.471 2.648 2.472
C10 -1.069 -4.356 -3.074
C11 3.313 -1.897 1.551
C12 -0.369 -0.683 -2.356
C13 -17.197 -0.680 -8.055
N14 16.500 0.996 7.912
C15 16.067 0.773 9.060
C16 -17.021 -2.696 -9.008
H17 1.936 -0.532 -0.593
H18 -0.546 0.358 -1.776
H19 1.442 -0.893 1.304
H20 -0.464 0.420 -0.828
H21 -0.740 0.291 -0.425
H22 -1.421 1.181 0.757
H23 -1.606 -5.038 -1.110
H24 1.787 2.777 2.076
H25 -1.768 0.741 -0.414
H26 -0.423 -0.937 -1.636
H27 -1.542 2.488 1.103

Positions:
C1 -0.284 2.729 -2.511
S2 -0.910 1.090 -2.902
O3 0.354 0.666 -3.911
O4 -2.097 1.149 -3.275
C5 -0.609 0.294 -1.426
C6 -1.947 -0.212 -0.749
O7 -3.155 -0.018 -1.158
C8 -1.714 -1.051 0.554
C9 -0.425 -1.058 1.158
C10 0.474 -1.979 0.816
C11 1.790 -2.023 1.284
C12 2.252 -1.178 2.283
C13 3.582 -1.259 2.843
N14 4.522 -1.184 3.299
C15 1.375 -0.105 2.521
C16 0.270 0.026 2.190
H17 -1.149 3.162 -1.846
H18 -0.331 3.356 -3.355
H19 0.688 2.958 -2.205
H20 0.325 -0.021 -0.944
H21 -3.046 0.387 -2.027
H22 -2.332 -0.666 1.316
H23 -2.112 -1.939 0.478
H24 0.017 -2.919 0.063
H25 2.580 -2.820 1.076
H26 1.746 0.610 3.365
H27 -0.433 0.717 2.409

# OC[C@@H]1C[C@H]1CF

Energy above the relaxed shape: 0.173 eV

Forces:
O1 -1.776 0.725 -1.227
C2 0.826 -0.324 -0.171
C3 0.143 0.367 1.145
C4 -0.117 0.121 0.711
C5 0.637 0.119 0.712
C6 -1.617 -0.621 -0.663
F7 -0.166 0.477 -0.295
H8 2.061 -0.174 0.861
H9 -1.101 0.061 -0.239
H10 -0.154 -0.423 0.290
H11 0.391 -0.115 -0.747
H12 0.028 0.060 -0.257
H13 0.124 -0.414 -0.314
H14 -0.397 0.228 0.239
H15 0.608 0.329 -0.004
H16 0.511 -0.416 -0.040

Positions:
O1 -1.110 -2.389 0.042
C2 -1.253 -1.180 -0.718
C3 -0.737 0.019 -0.007
C4 -0.251 1.222 -0.773
C5 0.744 0.317 -0.088
C6 1.476 0.832 1.162
F7 1.778 -0.236 2.017
H8 -0.241 -2.380 0.353
H9 -2.289 -1.086 -0.904
H10 -0.735 -1.204 -1.697
H11 -1.210 0.218 0.977
H12 -0.306 1.186 -1.844
H13 -0.447 2.198 -0.315
H14 1.364 -0.320 -0.731
H15 2.395 1.301 0.884
H16 0.804 1.545 1.682